# Conformers of O=S(=O)(N[C@H]1CC[C@@H]2CCC[C@@H]2C1)c1cccnc1, calculated (gas phase, atoms numbered as in the SMILES, hydrogens last, ±0.004 eV)

{"conformer": "1", "shape": "O1-S2-N4-C5 -162°; S2-N4-C5-C6 88°; O1-S2-C14-C15 -32°; N4 on C5 equatorial; C9 on C8 equatorial; C11 on C12 axial", "energy_above_the_lowest_ev": 0.000}
{"conformer": "2", "shape": "O1-S2-N4-C5 -162°; S2-N4-C5-C6 88°; O1-S2-C14-C15 139°; N4 on C5 equatorial; C9 on C8 equatorial; C11 on C12 axial", "energy_above_the_lowest_ev": 0.004}
{"conformer": "3", "shape": "O1-S2-N4-C5 28°; S2-N4-C5-C6 149°; O1-S2-C14-C15 -6°; N4 on C5 equatorial; C9 on C8 equatorial; C11 on C12 axial", "energy_above_the_lowest_ev": 0.008}
{"conformer": "4", "shape": "O1-S2-N4-C5 -153°; S2-N4-C5-C6 166°; O1-S2-C14-C15 -48°; N4 on C5 equatorial; C9 on C8 equatorial; C11 on C12 axial", "energy_above_the_lowest_ev": 0.017}
{"conformer": "5", "shape": "O1-S2-N4-C5 -20°; S2-N4-C5-C6 171°; O1-S2-C14-C15 -5°", "energy_above_the_lowest_ev": 0.125}